# Calculated conformers (isolated molecules, atoms numbered as in the SMILES, hydrogens last, ±0.1 kcal/mol)

## COc1ccc(CSSCOC(C)=O)cc1

conformer	shape	relative energy (kcal/mol)
1	C1-O2-C3-C4 -179°; C5-C6-C7-S8 75°; C6-C7-S8-S9 60°; C7-S8-S9-C10 -90°; S8-S9-C10-O11 -79°	0.00
2	C1-O2-C3-C4 180°; C5-C6-C7-S8 -99°; C6-C7-S8-S9 60°; C7-S8-S9-C10 -89°; S8-S9-C10-O11 -80°	0.21
3	C1-O2-C3-C4 8°; C5-C6-C7-S8 -71°; C6-C7-S8-S9 -59°; C7-S8-S9-C10 87°; S8-S9-C10-O11 69°	0.74
4	C1-O2-C3-C4 -175°; C5-C6-C7-S8 126°; C6-C7-S8-S9 -63°; C7-S8-S9-C10 89°; S8-S9-C10-O11 -112°	1.00
5	C1-O2-C3-C4 4°; C5-C6-C7-S8 -98°; C6-C7-S8-S9 55°; C7-S8-S9-C10 -88°; S8-S9-C10-O11 -158°	1.18

## CC(=O)/N=C/S

conformer	shape	relative energy (kcal/mol)
1	C1-C2-N4-C5 -151°; N4-C5-S6-H11 2°	0.00
2	C1-C2-N4-C5 -150°; N4-C5-S6-H11 -179°	0.72

## CC(=O)/N=C\S

conformer	shape	relative energy (kcal/mol)
1	C1-C2-N4-C5 179°; N4-C5-S6-H11 -179°	0.00
2	C1-C2-N4-C5 -130°; N4-C5-S6-H11 -13°	0.21

## CS[C@H]1CCC=C[C@H]1CC(C)=O

conformer	shape	relative energy (kcal/mol)
1	C1-S2-C3-C4 163°; C7-C8-C9-C10 -152°; C8-C9-C10-C11 -148°	0.00
2	C1-S2-C3-C4 75°; C7-C8-C9-C10 179°; C8-C9-C10-C11 -157°	1.06
3	C1-S2-C3-C4 76°; C7-C8-C9-C10 -65°; C8-C9-C10-C11 169°	2.05
4	C1-S2-C3-C4 68°; C7-C8-C9-C10 -72°; C8-C9-C10-C11 170°	2.56
5	C1-S2-C3-C4 67°; C7-C8-C9-C10 -145°; C8-C9-C10-C11 -149°	3.23

## COCC[C@H](CN)c1ccc([N+](=O)[O-])cc1

conformer	shape	relative energy (kcal/mol)
1	C1-O2-C3-C4 -179°; O2-C3-C4-C5 -54°; C3-C4-C5-C6 -60°; C4-C5-C6-N7 -59°; C5-C6-N7-H27 171°	0.00
2	C1-O2-C3-C4 -179°; O2-C3-C4-C5 60°; C3-C4-C5-C6 -173°; C4-C5-C6-N7 -63°; C5-C6-N7-H27 61°	0.31
3	C1-O2-C3-C4 -178°; O2-C3-C4-C5 81°; C3-C4-C5-C6 -56°; C4-C5-C6-N7 -57°; C5-C6-N7-H27 65°	0.55
4	C1-O2-C3-C4 175°; O2-C3-C4-C5 -76°; C3-C4-C5-C6 -175°; C4-C5-C6-N7 173°; C5-C6-N7-H27 66°	0.69
5	C1-O2-C3-C4 180°; O2-C3-C4-C5 178°; C3-C4-C5-C6 -177°; C4-C5-C6-N7 63°; C5-C6-N7-H27 -77°	0.82

## CS/C=C\F

conformer	shape	relative energy (kcal/mol)
1	C1-S2-C3-C4 180°	0.00
2	C1-S2-C3-C4 -17°	0.22